**Interaction energies (computed, isolated molecules, molecules kept rigid in the shapes that they have in contact, zero with the same shapes far apart, machine-learned potential, ±0.4 kJ/mol)**

CCC1=C[C@@H]1[SiH3] and CNC(C)=O, Si···N

distance (Å),interaction energy (kJ/mol)
3.17,-14
3.37,-23
3.57,-26
3.77,-24
3.97,-21
4.27,-17
4.57,-13
5.07,-8
5.57,-5
6.57,-2
7.57,-1
9.57,0

O and NO, H···N

distance (Å),interaction energy (kJ/mol)
1.61,-6
1.81,-29
2.01,-34
2.21,-32
2.41,-27
2.71,-19
3.01,-13
3.51,-7
4.01,-4
5.01,-1
6.01,-1
8.01,0